# Enthalpies of isomers, computed (gas phase, 298.15 K)

## C10H9N9O (±0.3 kcal/mol)

{"isomer": "Cn1c(N)nnc1Oc1nnn(C#C[C@@H]2C[C@@H]2C#N)n1", "relative_enthalpy_kcal_per_mol": 0.0}
{"isomer": "Cn1c(N)nnc1Oc1nnn(C#C[C@@H]2C[C@H]2C#N)n1", "relative_enthalpy_kcal_per_mol": 0.7}

## C14H22N4OSi (±0.9 kcal/mol)

{"isomer": "CN(C)c1nc(COc2ccncc2)c([Si](C)(C)C)[nH]1", "relative_enthalpy_kcal_per_mol": 0.0}
{"isomer": "C#C[C@@H](Cc1ncn[nH]1)[C@@H]([C@H]1C[C@H]1/C=N/O)[Si](C)(C)C", "relative_enthalpy_kcal_per_mol": 85.8}

## C6H10O2 (±0.18 kcal/mol)

{"isomer": "C1C[C@H]2CCO[C@H]2O1", "relative_enthalpy_kcal_per_mol": 0.0}
{"isomer": "C1C[C@H]2CCO[C@@H]2O1", "relative_enthalpy_kcal_per_mol": 18.9}

## C6H10O3 (±0.19 kcal/mol)

{"isomer": "O=C(/C=C/CCO)CO", "relative_enthalpy_kcal_per_mol": 0.0}
{"isomer": "O=C(/C=C\\CCO)CO", "relative_enthalpy_kcal_per_mol": 0.3}

## C10H17N5 (±0.2 kcal/mol)

{"isomer": "C1CC[C@@]2(Cc3nn[nH]n3)CNC[C@H]2C1", "relative_enthalpy_kcal_per_mol": 0.0}
{"isomer": "C1CC[C@@]2(Cc3nn[nH]n3)CNC[C@@H]2C1", "relative_enthalpy_kcal_per_mol": 2.1}

## C6H6ClN (±0.18 kcal/mol)

{"isomer": "C=C(/C=C/Cl)CC#N", "relative_enthalpy_kcal_per_mol": 0.0}
{"isomer": "C=C(/C=C\\Cl)CC#N", "relative_enthalpy_kcal_per_mol": 1.7}